# Reaction thermochemistry, computed (gas phase, 298.15 K, machine-learned potential, ±3 kJ/mol)

{"reaction": "NCC(Cl)NCC(=O)O + Cl (hydrogen chloride) ⇌ NCCNCC(=O)O + ClCl (chlorine)", "type": "reverse of the chlorination of a saturated carbon", "heat_of_reaction_kj_per_mol": 142.8}
{"reaction": "CCNCC(=O)O + CN (methylamine) ⇌ NCCNCC(=O)O + C (methane)", "type": "reverse of the exchange of groups with methane", "heat_of_reaction_kj_per_mol": -26.2}
{"reaction": "CC(CN)[Si](C)(C)CCl + Cl (hydrogen chloride) ⇌ CC(CN)[Si](C)(C)C + ClCl (chlorine)", "type": "reverse of the chlorination of a saturated carbon", "heat_of_reaction_kj_per_mol": 110.5}
{"reaction": "C[Si](C)(C)C(CN)CCl + Cl (hydrogen chloride) ⇌ CC(CN)[Si](C)(C)C + ClCl (chlorine)", "type": "reverse of the chlorination of a saturated carbon", "heat_of_reaction_kj_per_mol": 126.4}
{"reaction": "CC(C)=O (acetone) + CCC=NC ⇌ CCC(=NC)C(C)=O + C (methane)", "type": "reverse of the exchange of groups with methane", "heat_of_reaction_kj_per_mol": -17.1}
{"reaction": "CCC(=NC)C(C)(O)OC ⇌ CCC(=NC)C(C)=O + CO (methanol)", "type": "reverse of the addition of methanol to the carbonyl group", "heat_of_reaction_kj_per_mol": 39.7}
{"reaction": "COC(=O)CC(O)c1cccc(C2CC2)c1 ⇌ COC(=O)CC(=O)c1cccc(C2CC2)c1 + [H][H] (hydrogen)", "type": "reverse of the hydrogenation of the C=O bond", "heat_of_reaction_kj_per_mol": 68.3}
{"reaction": "COC(=O)CC(O)(C#N)c1cccc(C2CC2)c1 ⇌ COC(=O)CC(=O)c1cccc(C2CC2)c1 + C#N (hydrogen cyanide)", "type": "reverse of the addition of hydrogen cyanide to the carbonyl group", "heat_of_reaction_kj_per_mol": 42.1}